Reaction energies, computed (isolated molecules, 298.15 K, ±0.5 kcal/mol)

reaction	type	reaction enthalpy (kcal/mol)
COCC(=O)F + ClCl (chlorine) → COC(Cl)C(=O)F + Cl (hydrogen chloride)	chlorination of a saturated carbon	-27.2
COCC(=O)F + C (methane) → CC(=O)F + COC (dimethyl ether)	exchange of groups with methane	1.5
COCC(=O)F + ClCl (chlorine) → O=C(F)COCCl + Cl (hydrogen chloride)	chlorination of a saturated carbon	-31.5
COCC(=O)F + C (methane) → CCOC + O=CF	exchange of groups with methane	6.8
CCCNCCN + ClCl (chlorine) → NCCNCCCCl + Cl (hydrogen chloride)	chlorination of a saturated carbon	-29.7
CCCNCCN + C (methane) → CCC (propane) + CNCCN	exchange of groups with methane	4.3
CCCNCCN + C (methane) → CCCNCC + CN (methylamine)	exchange of groups with methane	5.1
CCCNCCN + ClCl (chlorine) → CCCNCC(N)Cl + Cl (hydrogen chloride)	chlorination of a saturated carbon	-35.6
N#CN1CC1 + ClCl (chlorine) → N#CN1CC1Cl + Cl (hydrogen chloride)	chlorination of a saturated carbon	-26.6
N#CN1CC1 + O (water) → NC(=O)N1CC1	addition of water to the C≡N bond	-29.1
CC(=O)OCC(=O)OO + CSC (dimethyl sulfide) → CC(=O)OCC(=O)O + CS(C)=O (dimethyl sulfoxide)	oxidation of dimethyl sulfide by the hydroperoxide	-49.2
CC(=O)OCC(=O)OO + ClCl (chlorine) → O=C(COC(=O)CCl)OO + Cl (hydrogen chloride)	chlorination of a saturated carbon	-22.2
CC(=O)OCC(=O)OO + ClCl (chlorine) → CC(=O)OC(Cl)C(=O)OO + Cl (hydrogen chloride)	chlorination of a saturated carbon	-23.9
CC(=O)OCC(=O)OO + C (methane) → CC(=O)OO (peracetic acid) + COC(C)=O (methyl acetate)	exchange of groups with methane	-0.2